A distorted molecule: computed positions (nm) and forces (kJ/mol/nm, ±9); atoms in the order of the SMILES, hydrogens last

CC#CC[C@H](CC=O)C(C)(C)C

Energy above the relaxed shape: 651.6 kJ/mol

30
positions, forces
C 0.4129 -0.0388 -0.0602 -9197 -8227 -2329
C 0.2810 0.0034 0.0058 12679 -4756 -6086
C 0.1877 0.0427 0.0504 -13022 5413 6483
C 0.0574 0.0934 0.1159 914 -2749 1947
C -0.0740 0.0190 0.0702 1186 2528 2556
C -0.0508 -0.1273 0.1105 -582 -2595 -1420
C -0.0466 -0.1605 0.2602 1934 -14743 -15038
O -0.0680 -0.0956 0.3387 -3762 14253 16663
C -0.1149 0.0636 -0.0763 -1293 -10992 2132
C -0.1120 0.1938 -0.1070 4348 6785 -1134
C -0.2590 0.0060 -0.0721 -2177 3573 387
C -0.0395 -0.0341 -0.1819 -2746 -40 803
H 0.4376 -0.1416 -0.0138 163 1786 -918
H 0.4738 0.0297 -0.0514 6219 6157 736
H 0.3789 -0.0582 -0.1806 1329 491 3170
H 0.0454 0.1970 0.1077 73 1448 -414
H 0.0560 0.0743 0.2336 670 365 -2346
H -0.1493 0.0675 0.1557 1221 -1223 -2372
H -0.1362 -0.2034 0.0714 1977 1556 668
H 0.0505 -0.1703 0.0821 -1156 576 -586
H -0.0498 -0.2812 0.2886 776 1429 -1281
H -0.1516 0.2558 -0.0278 -262 361 93
H 0.0145 0.2226 -0.1101 -3404 -243 -274
H -0.1577 0.2199 -0.2029 209 -28 149
H -0.3261 0.0750 -0.0022 1383 -1204 -951
H -0.2802 -0.0932 -0.0390 443 -686 -76
H -0.3056 0.0292 -0.1670 -234 -568 -572
H -0.0569 -0.1412 -0.1496 -151 1135 -615
H -0.0847 -0.0133 -0.2835 786 -376 999
H 0.0638 -0.0222 -0.1744 1678 577 -375